Computed electron affinities of radicals (isolated molecules, 298.15 K, machine-learned potential, ±0.02 eV)

radical                      anion                         electron affinity (eV)
CC[C]1CC(CN)OC1=O            CC[C-]1CC(CN)OC1=O            1.688
CCC1CC(C[NH])OC1=O           CCC1CC(C[NH-])OC1=O           1.342
CCCC(C)[CH]S(C)(=O)=O        CCCC(C)[CH-]S(C)(=O)=O        1.987
[CH2]S(=O)(=O)CC(C)CCC       [CH2-]S(=O)(=O)CC(C)CCC       2.271
C=CC1CCC[C](C#N)C1           C=CC1CCC[C-](C#N)C1           1.355
CO[C]1C(=O)OCC1c1ccc(N)cc1   CO[C-]1C(=O)OCC1c1ccc(N)cc1   1.509
COC1C(=O)OCC1c1ccc([NH])cc1  COC1C(=O)OCC1c1ccc([NH-])cc1  2.015